Calculated interaction energies (gas phase, molecules kept rigid in the shapes that they have in contact, zero with the same shapes far apart, ±0.1 kcal/mol)

O=CC1=CCC1 and OC=O, O···H

| distance (Å) | interaction energy (kcal/mol) |
| --- | --- |
| 1.33 | -2.6 |
| 1.53 | -10.0 |
| 1.73 | -11.6 |
| 1.93 | -10.8 |
| 2.13 | -9.2 |
| 2.43 | -6.8 |
| 2.73 | -5.0 |
| 3.23 | -3.0 |
| 3.73 | -1.9 |
| 4.73 | -0.9 |
| 5.73 | -0.5 |
| 7.73 | -0.2 |

C#C[C@@H](O)CC and dimethylamine (CNC), H···N

| distance (Å) | interaction energy (kcal/mol) |
| --- | --- |
| 1.46 | -3.1 |
| 1.66 | -8.7 |
| 1.86 | -9.9 |
| 2.06 | -9.3 |
| 2.26 | -8.0 |
| 2.56 | -6.0 |
| 2.86 | -4.3 |
| 3.36 | -2.5 |
| 3.86 | -1.4 |
| 4.86 | -0.6 |
| 5.86 | -0.2 |
| 7.86 | -0.1 |